Bond strengths, computed (isolated molecules, 298.15 K, machine-learned potential, ±0.6 kcal/mol)

**N#Cc1c[nH]c2cc(C(N)=O)ccc12**

bond: radicals formed, bond dissociation enthalpy (kcal/mol)
C-C: [C]#N + NC(=O)c1ccc2[c]c[nH]c2c1, 142.6
C-C: N#Cc1c[nH]c2c[c]ccc12 + N[C]=O, 101.7
C-N: N#Cc1c[nH]c2cc([C]=O)ccc12 + [NH2] (amino radical), 98.3
C-H: N#Cc1[c][nH]c2cc(C(N)=O)ccc12 + [H] (hydrogen atom), 120.7
N-H: N#CC1=C[N]c2cc(C(N)=O)ccc21 + [H] (hydrogen atom), 94.5
C-H: N#Cc1c[nH]c2[c]c(C(N)=O)ccc12 + [H] (hydrogen atom), 113.5
N-H: N#Cc1c[nH]c2cc(C([NH])=O)ccc12 + [H] (hydrogen atom), 110.6
C-H: N#Cc1c[nH]c2cc(C(N)=O)[c]cc12 + [H] (hydrogen atom), 111.4
C-H: N#Cc1c[nH]c2cc(C(N)=O)c[c]c12 + [H] (hydrogen atom), 114.6

**N#Cc1c[nH]c2cc(C3CC3)ccc12**

C-C: [C]#N + [c]1c[nH]c2cc(C3CC3)ccc12, 143.3
C-C: N#Cc1c[nH]c2c[c]ccc12 + [CH]1CC1, 113.0
C-H: N#Cc1[c][nH]c2cc(C3CC3)ccc12 + [H] (hydrogen atom), 120.6
N-H: N#CC1=C[N]c2cc(C3CC3)ccc21 + [H] (hydrogen atom), 91.2
C-H: N#Cc1c[nH]c2[c]c(C3CC3)ccc12 + [H] (hydrogen atom), 113.8
C-H: N#Cc1c[nH]c2cc([C]3CC3)ccc12 + [H] (hydrogen atom), 97.1
C-H: N#Cc1c[nH]c2cc(C3[CH]C3)ccc12 + [H] (hydrogen atom), 108.2
C-H: N#Cc1c[nH]c2cc(C3CC3)[c]cc12 + [H] (hydrogen atom), 112.6
C-H: N#Cc1c[nH]c2cc(C3CC3)c[c]c12 + [H] (hydrogen atom), 114.2

**N#Cc1c[nH]c2cc(CO)ccc12**

C-C: [C]#N + OCc1ccc2[c]c[nH]c2c1, 143.0
C-C: N#Cc1c[nH]c2c[c]ccc12 + [CH2]O, 99.8
C-O: [CH2]c1ccc2c(C#N)c[nH]c2c1 + [OH] (hydroxyl radical), 81.1
C-H: N#Cc1[c][nH]c2cc(CO)ccc12 + [H] (hydrogen atom), 120.7
N-H: N#CC1=C[N]c2cc(CO)ccc21 + [H] (hydrogen atom), 92.9
C-H: N#Cc1c[nH]c2[c]c(CO)ccc12 + [H] (hydrogen atom), 115.0
C-H: N#Cc1c[nH]c2cc([CH]O)ccc12 + [H] (hydrogen atom), 82.4
O-H: N#Cc1c[nH]c2cc(C[O])ccc12 + [H] (hydrogen atom), 104.6
C-H: N#Cc1c[nH]c2cc(CO)[c]cc12 + [H] (hydrogen atom), 113.3
C-H: N#Cc1c[nH]c2cc(CO)c[c]c12 + [H] (hydrogen atom), 114.3

**N#Cc1c[nH]c2cc(Cc3ccccc3)ccc12**

C-C: [C]#N + [c]1c[nH]c2cc(Cc3ccccc3)ccc12, 143.4
C-C: N#Cc1c[nH]c2c[c]ccc12 + [CH2]c1ccccc1 (benzyl radical), 91.5
C-C: [CH2]c1ccc2c(C#N)c[nH]c2c1 + [c]1ccccc1 (phenyl radical), 90.4
C-H: N#Cc1[c][nH]c2cc(Cc3ccccc3)ccc12 + [H] (hydrogen atom), 120.6
N-H: N#CC1=C[N]c2cc(Cc3ccccc3)ccc21 + [H] (hydrogen atom), 92.4
C-H: N#Cc1c[nH]c2[c]c(Cc3ccccc3)ccc12 + [H] (hydrogen atom), 114.2
C-H: N#Cc1c[nH]c2cc([CH]c3ccccc3)ccc12 + [H] (hydrogen atom), 82.8
C-H: N#Cc1c[nH]c2cc(Cc3[c]cccc3)ccc12 + [H] (hydrogen atom), 112.7
C-H: N#Cc1c[nH]c2cc(Cc3c[c]ccc3)ccc12 + [H] (hydrogen atom), 112.6
C-H: N#Cc1c[nH]c2cc(Cc3cc[c]cc3)ccc12 + [H] (hydrogen atom), 112.9
C-H: N#Cc1c[nH]c2cc(Cc3ccccc3)[c]cc12 + [H] (hydrogen atom), 113.1
C-H: N#Cc1c[nH]c2cc(Cc3ccccc3)c[c]c12 + [H] (hydrogen atom), 114.2